Bond dissociation enthalpies, computed (gas phase, 298.15 K, machine-learned potential, ±1.7 kJ/mol)

N#CC1CO1

| bond | radicals formed | bond dissociation enthalpy (kJ/mol) |
| --- | --- | --- |
| C-C | [C]#N + [CH]1CO1 | 506.5 |
| C-H | N#CC1[CH]O1 + [H] | 438.5 |
| C-H | N#C[C]1CO1 + [H] | 420.0 |

NC(=O)C1CO1

| bond | radicals formed | bond dissociation enthalpy (kJ/mol) |
| --- | --- | --- |
| N-H | [NH]C(=O)C1CO1 + [H] | 480.3 |
| C-H | NC(=O)C1[CH]O1 + [H] | 438.8 |
| C-H | NC(=O)[C]1CO1 + [H] | 431.1 |
| C-N | [NH2] + O=[C]C1CO1 | 428.6 |
| C-C | N[C]=O + [CH]1CO1 | 393.2 |

NC1CO1

| bond | radicals formed | bond dissociation enthalpy (kJ/mol) |
| --- | --- | --- |
| C-H | N[C]1CO1 + [H] | 436.3 |
| C-H | NC1[CH]O1 + [H] | 424.7 |
| N-H | [NH]C1CO1 + [H] | 420.1 |
| C-N | [NH2] + [CH]1CO1 | 407.9 |

NCC1CO1

| bond | radicals formed | bond dissociation enthalpy (kJ/mol) |
| --- | --- | --- |
| C-H | NCC1[CH]O1 + [H] | 434.2 |
| C-H | NC[C]1CO1 + [H] | 431.7 |
| N-H | [NH]CC1CO1 + [H] | 421.4 |
| C-C | [CH2]N + [CH]1CO1 | 374.4 |
| C-H | N[CH]C1CO1 + [H] | 372.5 |
| C-N | [NH2] + [CH2]C1CO1 | 351.4 |

OB(O)C1CO1

| bond | radicals formed | bond dissociation enthalpy (kJ/mol) |
| --- | --- | --- |
| B-O | [OH] + O[B]C1CO1 | 631.1 |
| O-H | [O]B(O)C1CO1 + [H] | 487.1 |
| C-B | O[B]O + [CH]1CO1 | 458.0 |
| C-H | OB(O)C1[CH]O1 + [H] | 434.3 |
| C-H | OB(O)[C]1CO1 + [H] | 405.4 |

OC1CO1

| bond | radicals formed | bond dissociation enthalpy (kJ/mol) |
| --- | --- | --- |
| C-O | [OH] + [CH]1CO1 | 441.5 |
| C-H | O[C]1CO1 + [H] | 429.8 |
| C-H | OC1[CH]O1 + [H] | 427.0 |
| O-H | [O]C1CO1 + [H] | 413.8 |

[SiH3]C1CO1

| bond | radicals formed | bond dissociation enthalpy (kJ/mol) |
| --- | --- | --- |
| C-H | [SiH3]C1[CH]O1 + [H] | 433.8 |
| C-H | [SiH3][C]1CO1 + [H] | 404.6 |
| Si-H | [SiH2]C1CO1 + [H] | 385.8 |
| C-Si | [SiH3] + [CH]1CO1 | 367.0 |

c1cc(C2CO2)ccn1

| bond | radicals formed | bond dissociation enthalpy (kJ/mol) |
| --- | --- | --- |
| C-H | [c]1cnccc1C1CO1 + [H] | 478.8 |
| C-C | [c]1ccncc1 + [CH]1CO1 | 456.5 |
| C-H | [c]1cc(C2CO2)ccn1 + [H] | 449.4 |
| C-H | [CH]1OC1c1ccncc1 + [H] | 434.5 |
| C-H | c1cc([C]2CO2)ccn1 + [H] | 405.4 |